Proton affinities, calculated (gas phase, 298.15 K, ±0.019 eV)

N#CCCC(N)(O)O:

| ion formed | atom | proton affinity (eV) |
| --- | --- | --- |
| N#CCCC([NH3+])(O)O | N | 9.239 |
| [NH+]#CCCC(N)(O)O | N | 8.461 |

NC(O)(Br)CBr:

| ion formed | atom | proton affinity (eV) |
| --- | --- | --- |
| [NH3+]C(O)(Br)CBr | N | 8.839 |